# Calculated conformers of C#CC/C=C/C(=O)CBr (isolated molecules, atoms numbered as in the SMILES, hydrogens last, ±0.4 kJ/mol)

conformer  shape                                                  energy above the lowest (kJ/mol)
1          C2-C3-C4-C5 2°; C4-C5-C6-O7 2°; C5-C6-C8-Br9 64°       0.00
2          C2-C3-C4-C5 1°; C4-C5-C6-O7 179°; C5-C6-C8-Br9 -75°    2.37
3          C2-C3-C4-C5 123°; C4-C5-C6-O7 -3°; C5-C6-C8-Br9 63°    4.71
4          C2-C3-C4-C5 122°; C4-C5-C6-O7 -3°; C5-C6-C8-Br9 -61°   5.26
5          C2-C3-C4-C5 125°; C4-C5-C6-O7 -178°; C5-C6-C8-Br9 75°  5.86